Interaction energies, calculated (isolated molecules, molecules kept rigid in the shapes that they have in contact, zero with the same shapes far apart, machine-learned potential, ±0.004 eV):

O=C(O)CS and acetic acid, CC(=O)O, H···O

distance (Å)  energy (eV)
1.36          -0.108
1.56          -0.407
1.76          -0.469
1.96          -0.437
2.16          -0.376
2.46          -0.282
2.76          -0.207
3.26          -0.126
3.76          -0.080
4.76          -0.037
5.76          -0.019
7.76          -0.008

O=CC(=O)Br and methanethiol, CS, Br···S

distance (Å)  energy (eV)
3.48          -0.173
3.68          -0.232
3.88          -0.246
4.08          -0.236
4.28          -0.214
4.58          -0.174
4.88          -0.135
5.38          -0.086
5.88          -0.054
6.88          -0.022
7.88          -0.011
9.88          -0.003

O=C(O)C1CC1 and methylamine, CN, H···N

distance (Å)  energy (eV)
1.32          -0.172
1.52          -0.513
1.72          -0.586
1.92          -0.547
2.12          -0.470
2.42          -0.348
2.72          -0.248
3.22          -0.139
3.72          -0.079
4.72          -0.029
5.72          -0.011
7.72          -0.002